Conformers of CC[C@@]1(NO)C[C@@H](C(=O)OC(C)=O)S[C@@H]1F, computed (isolated molecules, atoms numbered as in the SMILES, hydrogens last, ±0.1 kcal/mol)

conformer,shape,energy above the lowest (kcal/mol)
1,C1-C2-C3-N4 -55°; C2-C3-N4-O5 -64°; C3-N4-O5-H23 122°; C6-C7-C8-O9 -8°; C7-C8-O10-C11 -144°,0.00
2,C1-C2-C3-N4 63°; C2-C3-N4-O5 73°; C3-N4-O5-H23 -124°; C6-C7-C8-O9 0°; C7-C8-O10-C11 158°,2.61
3,C1-C2-C3-N4 91°; C2-C3-N4-O5 -65°; C3-N4-O5-H23 125°; C6-C7-C8-O9 4°; C7-C8-O10-C11 -165°,2.80
4,C1-C2-C3-N4 -171°; C2-C3-N4-O5 56°; C3-N4-O5-H23 127°; C6-C7-C8-O9 4°; C7-C8-O10-C11 71°,4.50